Geometry, calculated (isolated molecules, Å, at the energy minimum)

Cl/C=C\C=C\c1cccs1, C8H7ClS:

17
C8H7ClS
H -1.109 -1.133 0.757
S 1.865 0.383 -0.934
C -0.528 -0.332 0.312
C -2.358 1.213 0.797
H 3.968 -0.606 -1.667
H -2.925 0.399 1.232
H 3.196 -2.958 -0.790
C 2.608 -2.056 -0.725
H 0.789 -2.829 0.274
C -1.049 0.910 0.270
C 0.770 -0.724 -0.190
C -2.947 2.415 0.803
C 3.033 -0.844 -1.189
Cl -2.210 3.837 0.163
H -3.929 2.587 1.211
H -0.486 1.724 -0.169
C 1.312 -1.987 -0.153

Rotational constants (GHz): 2.835, 0.388, 0.341

CC(=O)O[C@@H]1CCN(S)C(=O)C1, C7H11NO3S:

23
C7H11NO3S
O -1.828 -2.640 0.625
C 1.352 2.182 2.121
C 0.977 -0.515 -0.366
O 2.469 1.646 0.055
H 1.338 1.527 2.989
H -1.275 1.198 -0.563
H 0.648 -2.206 0.932
C 0.314 -1.831 -0.033
H 0.366 2.637 2.036
H 0.394 -0.571 -2.411
H -3.609 -1.739 0.223
N -1.816 -0.815 -0.713
H -1.691 0.641 -2.182
C 0.297 0.113 -1.567
C -1.199 -1.790 0.009
H 0.783 1.050 -1.833
C -1.166 0.369 -1.267
C 1.634 1.387 0.882
H 0.591 -2.571 -0.786
S -3.535 -0.708 -0.637
H 2.043 -0.641 -0.545
H 2.104 2.953 2.234
O 0.809 0.322 0.797

Rotational constants (GHz): 1.517, 0.475, 0.455

NC(N)C(=O)NCc1ccccc1, C9H13N3O:

26
C9H13N3O
C -0.161 0.742 1.508
H 0.453 0.036 -3.043
H 1.642 0.483 -0.800
H -1.484 3.753 2.353
H 1.213 -0.878 1.796
H 1.908 -0.299 -3.683
C -1.348 0.021 1.362
H 0.696 2.650 1.981
C -0.221 2.086 1.864
C -1.449 2.709 2.075
O 0.594 -2.364 -0.044
H -3.581 2.467 2.090
H 0.053 -3.094 -2.035
C 1.052 -1.422 -0.677
N 1.400 -0.243 -2.811
H -3.487 0.076 1.459
N 0.324 -2.418 -2.739
H 1.977 0.704 1.607
C -2.573 0.641 1.570
C 1.342 -1.551 -2.178
C -2.626 1.987 1.927
N 1.387 -0.236 -0.142
H 0.673 -2.918 -3.544
H 2.352 -1.974 -2.241
C 1.165 0.068 1.259
H -1.299 -1.024 1.085

Rotational constants (GHz): 1.617, 0.405, 0.391

CC(C)/C=C(/c1ccc(C(F)(F)F)cc1)C1CC1, C15H17F3:

35
C15H17F3
C -0.420 0.237 -0.330
H -0.275 -2.341 -1.118
C 2.188 -2.820 1.148
F 3.762 -3.558 2.739
C -1.845 2.285 0.176
H 1.190 -4.116 -0.242
F 4.006 -4.250 0.715
H -0.043 2.107 -2.332
H -0.085 -0.690 -3.670
H -1.906 4.452 0.206
C 1.264 -3.110 0.149
C -0.874 1.191 0.499
C 0.438 -2.110 -0.339
C 1.455 -0.533 1.157
H -2.863 2.171 2.086
C -0.587 1.257 -2.717
H -3.591 1.167 0.832
H -0.314 3.788 -0.182
C -1.204 3.649 0.430
H -1.338 1.491 -3.457
H -0.911 3.742 1.478
H 3.019 -1.300 2.410
H -1.806 -0.385 -1.908
C -0.868 0.135 -1.754
C -3.107 2.124 1.023
H 1.555 0.475 1.534
H -2.122 2.217 -0.876
H -3.820 2.920 0.807
C 0.156 -0.040 -2.842
F 2.410 -5.027 1.926
C 3.092 -3.909 1.637
H -0.542 1.170 1.535
C 2.289 -1.529 1.648
H 1.192 -0.052 -2.539
C 0.505 -0.807 0.170

Rotational constants (GHz): 0.879, 0.175, 0.160

CCCC(=O)Nc1cccc(C(N)=O)c1, C11H14N2O2:

29
C11H14N2O2
C 0.549 1.369 3.305
H -1.188 -0.474 -3.818
H 2.301 0.416 4.140
H -2.684 1.181 -1.743
C 1.122 -0.093 1.004
C -2.104 -0.215 -3.289
C 1.940 -0.192 2.129
C 1.654 0.529 3.283
H -1.121 2.148 2.207
C -0.264 1.486 2.187
N 3.617 -1.482 0.936
C -1.787 0.900 -2.300
O 3.672 -1.422 3.193
C -0.673 0.498 -1.353
C 0.016 0.754 1.033
H -3.594 -1.207 -2.067
N -0.863 0.895 -0.056
H -2.903 -2.229 -3.323
O 0.307 -0.114 -1.735
H -2.810 0.165 -4.028
H -1.441 1.789 -2.830
H 0.319 1.942 4.192
H 1.304 -0.673 0.117
C 3.149 -1.078 2.149
H -1.698 1.421 0.127
H 4.484 -1.988 0.937
C -2.674 -1.446 -2.602
H -1.961 -1.854 -1.886
H 3.332 -1.026 0.091

Rotational constants (GHz): 1.113, 0.297, 0.249